Relaxed molecules, computed positions (Å). Atoms in the order of the SMILES, hydrogens last

## CC(=O)O[C@@H](CN(C)C)C(F)F

Bonds of each atom but hydrogen, with their lengths:
C1: C2 1.50, H13 1.09, H14 1.08, H15 1.09
C2: C1 1.50, O3 1.21, O4 1.35
O3: C2 1.21
O4: C2 1.35, C5 1.42
C5: O4 1.42, C6 1.52, C10 1.51, H16 1.10
C6: C5 1.52, N7 1.45, H17 1.09, H18 1.10
N7: C6 1.45, C8 1.46, C9 1.45
C8: N7 1.46, H19 1.09, H20 1.09, H21 1.09
C9: N7 1.45, H22 1.09, H23 1.10, H24 1.09
C10: C5 1.51, F11 1.36, F12 1.35, H25 1.09
F11: C10 1.36
F12: C10 1.35

Angles: C1–C2–O3 126°, C1–C2–O4 111°, O3–C2–O4 123°, C2–O4–C5 116°, O4–C5–C6 110°, O4–C5–C10 107°, C6–C5–C10 111°, C5–C6–N7 111°, C6–N7–C8 111°, C6–N7–C9 111°, C8–N7–C9 109°, C5–C10–F11 111°, C5–C10–F12 110°, F11–C10–F12 107°

{"atoms": ["C", "C", "O", "O", "C", "C", "N", "C", "C", "C", "F", "F", "H", "H", "H", "H", "H", "H", "H", "H", "H", "H", "H", "H", "H"],
 "positions": [[-2.04, 3.27, 0.46], [-0.92, 2.34, 0.11], [0.26, 2.59, 0.18], [-1.4, 1.15, -0.32], [-0.42, 0.2, -0.72], [0.02, -0.64, 0.47], [1.12, -1.51, 0.12], [2.39, -0.79, 0.15], [1.19, -2.65, 1.01], [-1.04, -0.66, -1.8], [-2.18, -1.25, -1.35], [-1.38, 0.11, -2.86], [-2.6, 3.5, -0.45], [-1.63, 4.17, 0.89], [-2.72, 2.78, 1.15], [0.44, 0.72, -1.16], [-0.83, -1.24, 0.79], [0.27, 0.04, 1.3], [2.64, -0.45, 1.16], [3.19, -1.45, -0.2], [2.35, 0.08, -0.5], [2.01, -3.3, 0.71], [1.35, -2.35, 2.06], [0.26, -3.22, 0.95], [-0.35, -1.44, -2.13]]}

## CO[C@@H](O)CC(=O)C[SiH3]

Bonds of each atom but hydrogen, with their lengths:
C1: O2 1.41, H10 1.09, H11 1.09, H12 1.09
O2: C1 1.41, C3 1.40
C3: O2 1.40, O4 1.39, C5 1.52, H13 1.10
O4: C3 1.39, H14 0.96
C5: C3 1.52, C6 1.52, H15 1.08, H16 1.09
C6: C5 1.52, O7 1.22, C8 1.49
O7: C6 1.22
C8: C6 1.49, Si9 1.89, H17 1.09, H18 1.09
Si9: C8 1.89, H19 1.47, H20 1.47, H21 1.48

Angles: C1–O2–C3 113°, O2–C3–O4 113°, O2–C3–C5 106°, O4–C3–C5 112°, C3–C5–C6 109°, C5–C6–O7 119°, C5–C6–C8 119°, O7–C6–C8 122°, C6–C8–Si9 112°

{"atoms": ["C", "O", "C", "O", "C", "C", "O", "C", "Si", "H", "H", "H", "H", "H", "H", "H", "H", "H", "H", "H", "H"],
 "positions": [[1.9, 1.73, 1.9], [0.96, 0.95, 1.19], [0.42, 1.62, 0.08], [1.38, 1.95, -0.87], [-0.65, 0.69, -0.48], [-0.01, -0.64, -0.84], [0.86, -0.67, -1.7], [-0.47, -1.87, -0.13], [-2.07, -2.54, -0.87], [1.45, 2.66, 2.24], [2.22, 1.15, 2.76], [2.76, 1.97, 1.27], [-0.02, 2.57, 0.41], [1.57, 1.15, -1.37], [-1.07, 1.13, -1.37], [-1.44, 0.55, 0.26], [0.3, -2.64, -0.22], [-0.64, -1.64, 0.92], [-2.49, -3.72, -0.1], [-1.85, -2.91, -2.28], [-3.12, -1.5, -0.8]]}

## CO/C(CCN)=N\CCCO

Bonds of each atom but hydrogen, with their lengths:
C1: O2 1.43, H12 1.08, H13 1.09, H14 1.08
O2: C1 1.43, C3 1.35
C3: O2 1.35, C4 1.50, N7 1.27
C4: C3 1.50, C5 1.53, H15 1.09, H16 1.09
C5: C4 1.53, N6 1.46, H17 1.09, H18 1.10
N6: C5 1.46, H19 1.01, H20 1.01
N7: C3 1.27, C8 1.46
C8: N7 1.46, C9 1.52, H21 1.09, H22 1.09
C9: C8 1.52, C10 1.52, H23 1.09, H24 1.09
C10: C9 1.52, O11 1.42, H25 1.08, H26 1.10
O11: C10 1.42, H27 0.97

Angles: C1–O2–C3 121°, O2–C3–C4 121°, O2–C3–N7 120°, C4–C3–N7 119°, C3–C4–C5 111°, C4–C5–N6 111°, C3–N7–C8 118°, N7–C8–C9 110°, C8–C9–C10 113°, C9–C10–O11 113°

{"atoms": ["C", "O", "C", "C", "C", "N", "N", "C", "C", "C", "O", "H", "H", "H", "H", "H", "H", "H", "H", "H", "H", "H", "H", "H", "H", "H", "H"],
 "positions": [[-1.76, -0.81, 2.44], [-0.91, -1.09, 1.32], [-0.91, -0.28, 0.24], [-1.8, 0.93, 0.18], [-1.0, 2.21, 0.42], [-0.31, 2.15, 1.71], [-0.12, -0.52, -0.73], [0.78, -1.66, -0.61], [1.7, -1.73, -1.82], [2.52, -0.47, -2.02], [1.74, 0.62, -2.48], [-1.48, -1.53, 3.19], [-1.59, 0.2, 2.8], [-2.8, -0.95, 2.17], [-2.61, 0.87, 0.9], [-2.24, 0.97, -0.82], [-1.68, 3.06, 0.43], [-0.31, 2.35, -0.43], [0.49, 1.54, 1.64], [0.05, 3.06, 1.95], [0.2, -2.58, -0.52], [1.38, -1.57, 0.3], [1.11, -1.91, -2.72], [2.37, -2.58, -1.69], [3.29, -0.63, -2.76], [3.02, -0.21, -1.08], [0.89, 0.55, -2.01]]}

## CC(=N)c1ccc([N+](=O)[O-])cc1

Bonds of each atom but hydrogen, with their lengths:
C1: C2 1.51, H13 1.09, H14 1.08, H15 1.09
C2: C1 1.51, N3 1.28, C4 1.49
N3: C2 1.28, H16 1.03
C4: C2 1.49, C5 1.40, C12 1.40
C5: C4 1.40, C6 1.38, H17 1.08
C6: C5 1.38, C7 1.39, H18 1.08
C7: C6 1.39, N8 1.47, C11 1.39
N8: C7 1.47, O9 1.22, O10 1.22
O9: N8 1.22
O10: N8 1.22
C11: C7 1.39, C12 1.38, H19 1.08
C12: C4 1.40, C11 1.38, H20 1.08

Angles: C1–C2–N3 124°, C1–C2–C4 118°, N3–C2–C4 118°, C2–C4–C5 119°, C2–C4–C12 122°, C5–C4–C12 119°, C4–C5–C6 121°, C5–C6–C7 119°, C6–C7–N8 119°, C6–C7–C11 122°, N8–C7–C11 119°, C7–N8–O9 118°, C7–N8–O10 117°, O9–N8–O10 125°, C7–C11–C12 118°, C4–C12–C11 121°

{"atoms": ["C", "C", "N", "C", "C", "C", "C", "N", "O", "O", "C", "C", "H", "H", "H", "H", "H", "H", "H", "H"],
 "positions": [[-2.61, 0.27, 1.49], [-1.47, 1.11, 0.98], [-1.39, 2.38, 1.13], [-0.36, 0.43, 0.26], [0.72, 1.19, -0.21], [1.77, 0.59, -0.88], [1.73, -0.78, -1.08], [2.84, -1.43, -1.79], [3.75, -0.72, -2.19], [2.78, -2.64, -1.94], [0.68, -1.57, -0.62], [-0.36, -0.95, 0.05], [-2.25, -0.48, 2.2], [-3.35, 0.89, 1.98], [-3.09, -0.26, 0.67], [-2.21, 2.73, 1.64], [0.71, 2.26, -0.04], [2.6, 1.16, -1.26], [0.69, -2.63, -0.8], [-1.18, -1.55, 0.41]]}

## C=C(C)[SiH2]CCl

Bonds of each atom but hydrogen, with their lengths:
C1: C2 1.34, H7 1.09, H8 1.09
C2: C1 1.34, C3 1.50, Si4 1.85
C3: C2 1.50, H9 1.10, H10 1.09, H11 1.09
Si4: C2 1.85, C5 1.89, H12 1.48, H13 1.48
C5: Si4 1.89, Cl6 1.79, H14 1.09, H15 1.08
Cl6: C5 1.79

Angles: C1–C2–C3 121°, C1–C2–Si4 120°, C3–C2–Si4 119°, C2–Si4–C5 110°, Si4–C5–Cl6 110°

{"atoms": ["C", "C", "C", "Si", "C", "Cl", "H", "H", "H", "H", "H", "H", "H", "H", "H"],
 "positions": [[0.45, 0.93, -1.84], [-0.01, 0.67, -0.61], [0.09, 1.69, 0.49], [-0.77, -0.98, -0.25], [0.04, -1.75, 1.27], [1.81, -1.87, 1.02], [0.9, 1.89, -2.09], [0.4, 0.19, -2.64], [0.73, 1.32, 1.3], [-0.89, 1.9, 0.92], [0.51, 2.63, 0.13], [-0.61, -1.88, -1.41], [-2.21, -0.84, 0.08], [-0.12, -1.15, 2.16], [-0.33, -2.75, 1.47]]}

## C=C/C=C\C=N/C(F)(F)F

Bonds of each atom but hydrogen, with their lengths:
C1: C2 1.34, H11 1.08, H12 1.08
C2: C1 1.34, C3 1.45, H13 1.08
C3: C2 1.45, C4 1.35, H14 1.09
C4: C3 1.35, C5 1.45, H15 1.08
C5: C4 1.45, N6 1.28, H16 1.09
N6: C5 1.28, C7 1.41
C7: N6 1.41, F8 1.34, F9 1.34, F10 1.33
F8: C7 1.34
F9: C7 1.34
F10: C7 1.33

Angles: C1–C2–C3 121°, C2–C3–C4 128°, C3–C4–C5 123°, C4–C5–N6 129°, C5–N6–C7 119°, N6–C7–F8 113°, N6–C7–F9 113°, N6–C7–F10 109°, F8–C7–F9 107°, F8–C7–F10 107°, F9–C7–F10 107°

{"atoms": ["C", "C", "C", "C", "C", "N", "C", "F", "F", "F", "H", "H", "H", "H", "H", "H"],
 "positions": [[2.1, -2.63, 0.56], [1.09, -1.83, 0.19], [1.1, -0.41, 0.5], [0.16, 0.51, 0.19], [-1.06, 0.19, -0.53], [-2.02, 0.96, -0.88], [-1.95, 2.33, -0.54], [-1.89, 2.54, 0.78], [-0.9, 2.95, -1.09], [-3.04, 2.95, -0.98], [2.95, -2.24, 1.1], [2.08, -3.69, 0.34], [0.25, -2.25, -0.34], [1.98, -0.06, 1.03], [0.33, 1.53, 0.49], [-1.19, -0.85, -0.83]]}